Reaction enthalpies from bond strengths (calculated, gas phase, 298.15 K, bond dissociation enthalpies in kJ/mol, ±2 kJ/mol)

CCCC=CC[N+](=O)[O-] + hydrogen fluoride, F -> CCCF + C=CC[N+](=O)[O-]: ΔH 56.5 kJ/mol
  broken: C-C in CCCC=CC[N+](=O)[O-] 427.9, F-H in hydrogen fluoride, F 570.3
  formed: C-F in CCCF 474.0, C-H in C=CC[N+](=O)[O-] 467.7

O=C(S)CC1CC1 + chlorine, ClCl -> hydrogen chloride, Cl + O=C(S)CC1CC1Cl: ΔH -117.6 kJ/mol
  broken: H-C in O=C(S)CC1CC1 455.6, Cl-Cl in chlorine, ClCl 242.0
  formed: H-Cl in hydrogen chloride, Cl 431.1, C-Cl in O=C(S)CC1CC1Cl 384.1

CC(=O)CCC[N+](=O)[O-] + hydrogen bromide, Br -> O=[N+]([O-])CBr + 2-butanone, CCC(C)=O: ΔH 59.6 kJ/mol
  broken: C-C in CC(=O)CCC[N+](=O)[O-] 385.6, Br-H in hydrogen bromide, Br 364.7
  formed: C-Br in O=[N+]([O-])CBr 265.3, C-H in 2-butanone, CCC(C)=O 425.4

CC=C=CC(C)=O + hydrogen bromide, Br -> bromomethane, CBr + C=C=CC(C)=O: ΔH 28.9 kJ/mol
  broken: C-C in CC=C=CC(C)=O 328.1, Br-H in hydrogen bromide, Br 364.7
  formed: C-Br in bromomethane, CBr 293.5, C-H in C=C=CC(C)=O 370.4

C=Cc1cnc(F)nc1 + hydrogen peroxide, OO -> water, O + C=C(O)c1cnc(F)nc1: ΔH -286.8 kJ/mol
  broken: H-C in C=Cc1cnc(F)nc1 437.4, O-O in hydrogen peroxide, OO 209.5
  formed: H-O in water, O 496.4, C-O in C=C(O)c1cnc(F)nc1 437.3

CC#CCN + chloromethane, CCl -> methane, C + CC#CC(N)Cl: ΔH -32.1 kJ/mol
  broken: H-C in CC#CCN 343.6, C-Cl in chloromethane, CCl 349.7
  formed: H-C in methane, C 438.0, C-Cl in CC#CC(N)Cl 287.4